**Enthalpies of isomers (computed, isolated molecules, 298.15 K)**

C6H15FOSi (±1.7 kJ/mol)

{"isomer": "C[Si](C)(C)C[C@H](F)CO", "enthalpy_above_the_lowest_of_these_kj_per_mol": 0}
{"isomer": "C[Si](C)(C)COCCF", "enthalpy_above_the_lowest_of_these_kj_per_mol": 72}
{"isomer": "COC[C@H](F)[Si](C)(C)C", "enthalpy_above_the_lowest_of_these_kj_per_mol": 73}

C4H11BO6S (±2 kJ/mol)

{"isomer": "CO[C@](O)(CB(O)O)S(C)(=O)=O", "enthalpy_above_the_lowest_of_these_kj_per_mol": 0}
{"isomer": "CO[C@](O)(CS(C)(=O)=O)B(O)O", "enthalpy_above_the_lowest_of_these_kj_per_mol": 26}
{"isomer": "CS(=O)(=O)COCOCB(O)O", "enthalpy_above_the_lowest_of_these_kj_per_mol": 71}

C10H9NO2S (±3 kJ/mol)

{"isomer": "COC(=O)c1cccc2cc(S)[nH]c12", "enthalpy_above_the_lowest_of_these_kj_per_mol": 0}
{"isomer": "CSc1cc2ccc(C(N)=O)cc2o1", "enthalpy_above_the_lowest_of_these_kj_per_mol": 28}
{"isomer": "N#CCCC(=O)/C=C(\\O)c1cccs1", "enthalpy_above_the_lowest_of_these_kj_per_mol": 91}

C15H31N3O (±1.2 kJ/mol)

{"isomer": "C[C@H]1CCCNC[C@@]1(CN(C)C1CCCCC1)NO", "enthalpy_above_the_lowest_of_these_kj_per_mol": 0}
{"isomer": "C[C@H]1CCCNC[C@]1(CN(C)C1CCCCC1)NO", "enthalpy_above_the_lowest_of_these_kj_per_mol": 14}

C9H10ClF (±2 kJ/mol)

{"isomer": "C[C@H](F)Cc1ccc(Cl)cc1", "enthalpy_above_the_lowest_of_these_kj_per_mol": 0}
{"isomer": "C[C@H](Cl)Cc1ccc(F)cc1", "enthalpy_above_the_lowest_of_these_kj_per_mol": 1}
{"isomer": "CC[C@H](Cl)c1ccc(F)cc1", "enthalpy_above_the_lowest_of_these_kj_per_mol": 7}
{"isomer": "CC(C)c1ccc(Cl)cc1F", "enthalpy_above_the_lowest_of_these_kj_per_mol": 10}
{"isomer": "F[C@H](CCCl)c1ccccc1", "enthalpy_above_the_lowest_of_these_kj_per_mol": 11}
{"isomer": "FC[C@H](Cl)Cc1ccccc1", "enthalpy_above_the_lowest_of_these_kj_per_mol": 16}

C6H10O3 (±0.8 kJ/mol)

{"isomer": "OC/C=C(\\O)C[C@H]1CO1", "enthalpy_above_the_lowest_of_these_kj_per_mol": 0}
{"isomer": "OC/C=C(/O)C[C@H]1CO1", "enthalpy_above_the_lowest_of_these_kj_per_mol": 4}